# Reaction energies (computed, gas phase, 298.15 K, ±0.03 eV)

reaction: heat of reaction (eV); Gibbs energy of reaction (eV)
- CC(=O)n1c(C(C)O)nc(N)c1S + chlorine, ClCl = CC(=O)n1c(C(C)(O)Cl)nc(N)c1S + hydrogen chloride, Cl: -1.410; -1.380
- CC(=O)n1c(C(C)O)nc(N)c1S + methane, C = CC(=O)n1c(C)nc(N)c1S + ethanol, CCO: 0.277; 0.138
- CC(=O)n1c(C(C)O)nc(N)c1S = C=Cc1nc(N)c(S)n1C(C)=O + water, O: 0.533; -0.002
- CC(=O)n1c(C(C)O)nc(N)c1S + methylamine, CN = CN=C(C)n1c(C(C)O)nc(N)c1S + water, O: 0.112; 0.153
- CC(=O)n1c(C(C)O)nc(N)c1S = CC(=O)c1nc(N)c(S)n1C(C)=O + hydrogen, [H][H]: 0.674; 0.215
- CC(=O)n1c(C(C)O)nc(N)c1S + hydroxylamine, NO = CC(=NO)n1c(C(C)O)nc(N)c1S + water, O: -0.204; -0.165
- CC(=O)n1c(C(C)O)nc(N)c1S + chlorine, ClCl = CC(=O)n1c(C(O)CCl)nc(N)c1S + hydrogen chloride, Cl: -1.172; -1.145
- CC(=O)n1c(C(C)O)nc(N)c1S + methane, C = ethane, CC + CC(O)c1nc(N)c(S)n1C=O: 0.296; 0.230